## Acidities of C1CC2CCCC23CNC3C1, calculated (gas phase, 298.15 K, from a machine-learned potential, ±2 kJ/mol)

ion formed: atom | deprotonation enthalpy (kJ/mol)
C1CC2CCCC23C[N-]C3C1: N | 1635